## Computed reaction enthalpies from bond strengths (gas phase, 298.15 K, bond dissociation enthalpies in kcal/mol, machine-learned potential, ±0.5 kcal/mol)

C=CCOS(C)(=O)=O + chlorine, ClCl → C=CCOS(=O)(=O)CCl + hydrogen chloride, Cl
Broken: C-H in C=CCOS(C)(=O)=O 105.2, Cl-Cl in chlorine, ClCl 57.8
Formed: C-Cl in C=CCOS(=O)(=O)CCl 81.1, H-Cl in hydrogen chloride, Cl 103.0
ΔH = 163.0 - 184.1 = -21.1 kcal/mol